Geometry and vibrations of OB(O)c1nc2c(F)cc(S)cc2[nH]1, C7H6BFN2O2S (computed, isolated molecules, Å, at the energy minimum):

Harmonic vibrations (cm^-1): 51, 66, 91, 97, 151, 202, 211, 249, 258, 296, 341, 388, 425, 440, 501, 512, 543, 562, 591, 604, 607, 628, 672, 741, 778, 814, 840, 855, 924, 945, 947, 972, 1022, 1102, 1125, 1161, 1236, 1282, 1321, 1364, 1369, 1395, 1451, 1453, 1529, 1571, 1629, 1674, 2714, 3201, 3209, 3663, 3882, 3886
Zero-point energy: 3.629 eV
Entropy at 298.15 K (vibrations below 60 cm^-1 counted as 60): 469.5 J/(mol K)
Rotational constants (GHz): 1.337, 0.314, 0.254

20
OB(O)c1nc2c(F)cc(S)cc2[nH]1
O -1.4932 -0.7639 3.5477
B -0.6387 -1.5294 2.8013
O -0.1148 -2.7231 3.1619
C -0.2627 -0.9229 1.4147
N 0.5302 -1.4523 0.5056
C 0.5449 -0.5398 -0.5231
C 1.2142 -0.5514 -1.7500
F 1.9890 -1.5871 -2.0735
C 1.0707 0.4938 -2.6301
C 0.2640 1.6017 -2.2899
S 0.0354 2.9334 -3.4298
C -0.4131 1.6645 -1.0835
C -0.2615 0.5724 -0.2268
N -0.7632 0.2991 1.0165
H -1.7357 -1.1234 4.4011
H -0.3732 -3.0485 4.0243
H 1.5754 0.4500 -3.5838
H 1.2295 2.8342 -4.0219
H -1.0105 2.5260 -0.8228
H -1.3865 0.8668 1.5621